Computed isomers (gas phase, 298.15 K)

C7H9F3O2 (±0.01 eV)

isomer,relative enthalpy (eV)
CC[C@@H](O)/C=C/C(=O)C(F)(F)F,0.000
CC[C@@H](O)/C=C\C(=O)C(F)(F)F,0.050

C5H7NO6 (±0.02 eV)

isomer,relative enthalpy (eV)
CC(=O)OCC(=O)OC[N+](=O)[O-],0.000
O=C(CCO)OC(=O)C[N+](=O)[O-],0.295

C7H9F3O2 (±0.01 eV)

isomer,relative enthalpy (eV)
O=C(O)[C@@H]1CC[C@@H](C(F)(F)F)C1,0.000
O=C(O)[C@@H]1CC[C@H](C(F)(F)F)C1,0.010